Calculated geometry (isolated molecules, Å, at the energy minimum)

C#CC(=C)/C=C\S(C)(=O)=O, C7H8O2S:

18
C7H8O2S
H -1.0360 -0.0720 4.4238
C -0.2429 -0.5786 2.3592
C -0.6600 -0.2991 3.4569
S 0.3158 0.6168 -1.9843
H 0.2965 -2.1424 -0.6191
O 0.7199 1.6765 -2.8597
C 1.3046 0.1001 0.5818
H -1.2231 2.0459 -0.9287
C 1.4141 0.7080 -0.6040
H -1.5496 0.3154 -0.5653
O 0.2554 -0.7299 -2.4747
H -1.9496 0.9862 -2.1720
C 0.2772 -0.8518 1.0512
C -1.2671 1.0364 -1.3261
H 2.0516 0.3568 1.3252
C -0.1079 -1.9362 0.3593
H -0.8321 -2.6162 0.7829
H 2.2334 1.3841 -0.8063

Rotational constants (GHz): 2.519, 0.679, 0.657

NC[C@@H]1C[C@@H]2CCSC[C@H]2N1, C8H16N2S:

27
C8H16N2S
H 3.1651 1.2088 -2.0966
H -0.8880 -2.8486 0.5476
C -1.1261 -1.9479 -0.0242
C 1.4821 0.7361 0.7324
H -3.1665 -2.5651 -0.4508
H -0.7934 -2.1106 -1.0520
C 1.1071 -0.7567 0.6011
H -2.2675 1.8910 -0.7678
N 2.3597 0.9941 -1.5260
H 1.7034 0.9797 1.7733
C -2.1065 0.9799 -0.1925
C -2.6357 -1.7278 0.0007
C -0.6643 0.5332 -0.2415
H 1.5109 -1.3511 1.4197
N 0.2866 1.5129 0.2992
H -0.1329 1.9470 1.1125
H 1.4989 -1.1451 -0.3407
S -3.1714 -0.2778 -0.9436
H 3.0004 2.1359 0.1691
C 2.6886 1.1234 -0.1103
H 1.6470 1.6790 -1.7460
H -0.7969 -0.5660 1.5726
H 3.5140 0.4465 0.1206
H -2.9848 -1.6292 1.0306
H -0.3972 0.3377 -1.2844
H -2.4185 1.1626 0.8396
C -0.4138 -0.7420 0.5573

Rotational constants (GHz): 1.985, 0.583, 0.525

NC[C@@H]1C[C@H]2CCSC[C@@H]2N1, C8H16N2S:

27
C8H16N2S
H -1.2780 2.6657 1.7830
C -0.3598 -1.9303 -1.1905
C 2.1094 -0.0859 -1.0823
S 1.1027 -2.4859 -2.1031
H 1.5697 0.5802 1.5464
H -1.0206 -1.3491 -1.8353
H 1.3149 -0.3054 -3.0782
N -2.9808 1.4845 1.6078
C 0.0617 -1.0985 0.0029
H -1.5842 2.0203 0.1758
H -3.2645 0.6304 1.1425
C -1.6038 1.7758 1.2403
H -3.0492 1.3143 2.6033
C 0.7761 0.1780 -0.4112
H -0.5478 0.4684 2.5669
H -1.4032 -1.2760 1.4355
H 0.1207 0.6923 -1.1247
C 0.7755 0.9562 0.8985
H 2.7644 -0.6380 -0.4039
H 0.9294 2.0272 0.7645
N -1.0614 -0.5834 0.7856
C -0.6115 0.6437 1.4884
H 0.7553 -1.6984 0.6097
H -0.8835 -2.8379 -0.8903
H 2.8581 -1.1217 -2.8399
H 2.6042 0.8581 -1.3251
C 1.9062 -0.8846 -2.3666

Rotational constants (GHz): 2.141, 0.541, 0.471

C=CCc1cc(NC(C)=O)[nH]n1, C8H11N3O:

23
C8H11N3O
C 0.2998 -0.4896 0.2799
H 0.0254 -1.3243 0.9002
H 2.5009 -4.0161 0.0162
N 1.3688 0.7696 -1.2748
H 1.2674 -4.8280 -1.0953
H -3.9381 2.8935 1.0964
O -1.4134 3.3332 0.0503
H 0.8861 -2.7175 -2.2399
C -1.8686 2.5214 0.8374
N -1.3544 1.2632 0.9673
N 0.3745 1.4765 -0.6948
C 1.7968 -3.9333 -0.8016
C -3.0484 2.8306 1.7203
H 2.8720 -1.1236 -1.9189
H -2.8903 3.8035 2.1766
C 1.6006 -2.7733 -1.4260
H 0.1608 2.4251 -0.9506
C 1.3299 -0.4192 -0.6844
C -0.2833 0.7576 0.2334
H 2.9968 -1.6806 -0.2524
C 2.2969 -1.4941 -1.0694
H -3.2102 2.0854 2.4956
H -1.7700 0.6399 1.6346

Rotational constants (GHz): 2.860, 0.403, 0.362

OB(O)/C=C/OCc1ccncc1, C8H10BNO3:

23
C8H10BNO3
H -4.1866 -2.1302 -1.3367
C 1.8707 1.3792 2.3097
N 2.1293 0.1666 2.8048
C -0.6401 -0.7505 -1.7397
H -1.1944 0.6459 -0.2706
C 1.5254 1.6145 0.9851
H 0.4048 1.5893 -1.4480
H 1.3180 2.6230 0.6507
C 1.1195 0.7692 -1.3453
O 0.6329 -0.3841 -2.0078
H -0.9143 -1.6079 -2.3388
C 2.0461 -0.8577 1.9523
C 1.7141 -0.7273 0.6090
C 1.4448 0.5391 0.1072
O -3.2857 -1.8556 -1.5173
H 2.0273 1.0382 -1.8831
B -2.9280 -0.7862 -0.7478
O -3.8692 -0.2916 0.1170
H -3.5568 0.4505 0.6330
C -1.5056 -0.1944 -0.8798
H 1.6557 -1.5970 -0.0291
H 2.2541 -1.8359 2.3662
H 1.9380 2.2028 3.0088

Rotational constants (GHz): 1.308, 0.420, 0.373

O/C=C\C=N/c1cccs1, C7H7NOS:

17
C7H7NOS
C -0.3254 0.0457 -0.9876
C 1.5383 1.2376 -1.7091
C -1.2225 -1.1899 1.5922
H 2.0993 2.0969 -2.0406
H -3.0348 -1.1438 0.4421
C 0.1503 1.2667 -1.3983
H -1.5945 -2.0341 2.1559
H -0.4884 2.1318 -1.4878
S 0.9320 -1.1484 -1.0088
H 0.1361 0.8629 0.8949
O 0.3581 0.6386 1.8119
H 3.0986 -0.3105 -1.7456
C 2.0837 -0.0033 -1.5599
C -1.9871 -0.8566 0.3947
N -1.6512 -0.2650 -0.6946
H 0.1456 -0.8339 3.1464
C -0.2382 -0.4947 2.1944

Rotational constants (GHz): 1.987, 0.970, 0.900